Reaction thermochemistry, computed (isolated molecules, 298.15 K, ±3 kJ/mol)

reaction: type | ΔH (kJ/mol)
CC(C)C1CC(C=O)CCC1N(C)C + chlorine, ClCl -> CC(C)C1CC(C=O)CCC1(Cl)N(C)C + hydrogen chloride, Cl: chlorination of a saturated carbon | -125.6
CC(C)C1CC(C=O)CCC1N(C)C + hydrogen cyanide, C#N -> CC(C)C1CC(C(O)C#N)CCC1N(C)C: addition of hydrogen cyanide to the carbonyl group | -44.5
CC(C)C1CC(C=O)CCC1N(C)C + hydrogen, [H][H] -> CC(C)C1CC(CO)CCC1N(C)C: hydrogenation of the C=O bond | -70.0
CC(C)C1CC(C=O)CCC1N(C)C + water, O -> CC(C)C1CC(C(O)O)CCC1N(C)C: hydration of the carbonyl group | -28.6
CNC(=O)C1(F)C(F)OC1Br + chlorine, ClCl -> O=C(NCCl)C1(F)C(F)OC1Br + hydrogen chloride, Cl: chlorination of a saturated carbon | -113.1
CNC(=O)C1(F)C(F)OC1Br + ammonia, N -> CNC(=O)C1(F)C(N)OC1F + hydrogen bromide, Br: exchange of bromine for amino | -33.7
CNC(=O)C1(F)C(F)OC1Br + water, O -> methylamine, CN + O=C(O)C1(F)C(F)OC1Br: hydrolysis of the C(=O)-N bond | 53.8
CNC(=O)C1(F)C(F)OC1Br + chlorine, ClCl -> CNC(=O)C1(F)C(F)OC1(Cl)Br + hydrogen chloride, Cl: chlorination of a saturated carbon | -106.8
C=CC1CCCCCCC1 + methane, C -> ethylene, C=C + CC1CCCCCCC1: exchange of groups with methane | 20.9
C=CC1CCCCCCC1 + hydrogen chloride, Cl -> CC(Cl)C1CCCCCCC1: addition of hydrogen chloride to the C=C bond | -76.4
C=CC1CCCCCCC1 + chlorine, ClCl -> C=CC1CCCCCC(Cl)C1 + hydrogen chloride, Cl: chlorination of a saturated carbon | -135.0
C=CC1CCCCCCC1 + bromine, BrBr -> BrCC(Br)C1CCCCCCC1: addition of bromine to the C=C bond | -126.8
O=C(Cc1cccs1)OP(=O)(O)O + methane, C -> 2-ethylthiophene, CCc1cccs1 + O=COP(=O)(O)O: exchange of groups with methane | 37.7
O=C(Cc1cccs1)OP(=O)(O)O + methane, C -> acetyl phosphate, CC(=O)OP(=O)(O)O + 2-methylthiophene, Cc1cccs1: exchange of groups with methane | 0.5
O=C(Cc1cccs1)OP(=O)(O)O + water, O -> 2-carboxymethylthiophene, O=C(O)Cc1cccs1 + phosphoric acid, O=P(O)(O)O: hydrolysis of the phosphate | -15.8
O=C(Cc1cccs1)OP(=O)(O)O + chlorine, ClCl -> O=C(Cc1ccc(Cl)s1)OP(=O)(O)O + hydrogen chloride, Cl: chlorination of the aromatic ring | -105.3